Conformers, computed (isolated molecules, atoms numbered as in the SMILES, hydrogens last, from a machine-learned potential, ±0.1 kcal/mol)

C#Cc1cccc2c1S[C@@H]1C[C@@H](N)[C@@H](SC)CN[C@H]1C2:

conformer: shape | relative energy (kcal/mol)
1: C11-C12-N13-H29 -60°; C12-C14-S15-C16 -74° | 0.00
2: C11-C12-N13-H29 -61°; C12-C14-S15-C16 -180° | 1.30
3: C11-C12-N13-H29 -61°; C12-C14-S15-C16 -180° | 1.32
4: C11-C12-N13-H29 -173°; C12-C14-S15-C16 -150° | 1.33
5: C11-C12-N13-H29 74°; C12-C14-S15-C16 -178°; hydrogen bond N13-H···N18 2.27 Å | 1.68

C#Cc1cccc2c1S[C@@H]1C[C@@H](N)[C@H](SC)CN[C@H]1C2:

1: C11-C12-N13-H29 -59°; C12-C14-S15-C16 98° | 0.00
2: C11-C12-N13-H29 -68°; C12-C14-S15-C16 -56° | 0.37
3: C11-C12-N13-H29 -65°; C12-C14-S15-C16 146° | 0.90
4: C11-C12-N13-H29 -176°; C12-C14-S15-C16 97° | 0.97
5: C11-C12-N13-H29 172°; C12-C14-S15-C16 -58° | 1.09

CS[C@@H]1CCCC[C@H]1S(C)(=O)=O:

1: C1-S2-C3-C4 -123°; C7-C8-S9-C10 -150°; S2 on C3 equatorial; S9 on C8 equatorial | 0.00
2: C1-S2-C3-C4 -157°; C7-C8-S9-C10 -64°; S2 on C3 axial; S9 on C8 axial | 0.38
3: C1-S2-C3-C4 62°; C7-C8-S9-C10 -155°; S2 on C3 equatorial; S9 on C8 equatorial | 0.85
4: C1-S2-C3-C4 -159°; C7-C8-S9-C10 -163°; S2 on C3 axial; S9 on C8 axial | 0.94
5: C1-S2-C3-C4 -73°; C7-C8-S9-C10 -68°; S2 on C3 axial; S9 on C8 axial | 0.95

OB(O)[C@@H]1C[C@@H]1S:

1: H8-O1-B2-O3 0°; O1-B2-O3-H9 -173°; O1-B2-C4-C5 -128°; C5-C6-S7-H14 -146° | 0.00
2: H8-O1-B2-O3 1°; O1-B2-O3-H9 -173°; O1-B2-C4-C5 -128°; C5-C6-S7-H14 62° | 0.61
3: H8-O1-B2-O3 -174°; O1-B2-O3-H9 -178°; O1-B2-C4-C5 52°; C5-C6-S7-H14 -145° | 2.62
4: H8-O1-B2-O3 -6°; O1-B2-O3-H9 -1°; O1-B2-C4-C5 -13°; C5-C6-S7-H14 -147° | 5.76

OB(O)[C@@H]1C[C@H]1S:

1: H8-O1-B2-O3 180°; O1-B2-O3-H9 0°; O1-B2-C4-C5 -146°; C5-C6-S7-H14 145° | 0.00
2: H8-O1-B2-O3 0°; O1-B2-O3-H9 180°; O1-B2-C4-C5 34°; C5-C6-S7-H14 -74° | 0.12
3: H8-O1-B2-O3 0°; O1-B2-O3-H9 180°; O1-B2-C4-C5 -144°; C5-C6-S7-H14 142° | 1.46

CC(=O)N[C@@]1(/N=C/c2ccccc2)OCCN1[Si](C)(C)C:

1: C1-C2-N4-C5 -175°; C2-N4-C5-N6 178°; N4-C5-N6-C7 134°; N6-C7-C8-C9 -1°; C16-N17-Si18-C19 49° | 0.00
2: C1-C2-N4-C5 -178°; C2-N4-C5-N6 179°; N4-C5-N6-C7 135°; N6-C7-C8-C9 0°; C16-N17-Si18-C19 -68° | 0.03
3: C1-C2-N4-C5 176°; C2-N4-C5-N6 -61°; N4-C5-N6-C7 101°; N6-C7-C8-C9 0°; C16-N17-Si18-C19 45° | 1.67
4: C1-C2-N4-C5 -176°; C2-N4-C5-N6 -64°; N4-C5-N6-C7 103°; N6-C7-C8-C9 -176°; C16-N17-Si18-C19 163° | 1.68
5: C1-C2-N4-C5 19°; C2-N4-C5-N6 57°; N4-C5-N6-C7 110°; N6-C7-C8-C9 -173°; C16-N17-Si18-C19 155° | 3.66